## Reaction energies, computed (gas phase, 298.15 K, ±2 kJ/mol)

reaction: type; ΔH (kJ/mol)
CCC(N)CC(F)(F)F + ClCl -> CCC(N)(Cl)CC(F)(F)F + Cl: chlorination of a saturated carbon; -138.6
CCC(N)CCl + C -> CCC(C)N + CCl: exchange of groups with methane; 22.3